Electron affinities of radicals, calculated (isolated molecules, 298.15 K, from a machine-learned potential, ±2 kJ/mol)

| radical | anion | electron affinity (kJ/mol) |
| --- | --- | --- |
| COC(=O)[C]1CCC(=O)O1 | COC(=O)[C-]1CCC(=O)O1 | 164.1 |
| COC(=O)C1C[CH]C(=O)O1 | COC(=O)C1C[CH-]C(=O)O1 | 190.2 |
| CC(Oc1ccccc1)C1=N[N]N=C1F | CC(Oc1ccccc1)c1n[n-]nc1F | 363.3 |